# Bond strengths of CS(=O)(=O)c1cncc(Br)c1 (computed, isolated molecules, 298.15 K, ±2 kJ/mol)

bond: radicals formed, bond dissociation enthalpy (kJ/mol)
C-S: [CH3] + O=[S](=O)c1cncc(Br)c1, 303
C-S: C[S](=O)=O + Brc1c[c]cnc1, 338
C-Br: CS(=O)(=O)c1c[c]cnc1 + [Br], 340
C-H: [CH2]S(=O)(=O)c1cncc(Br)c1 + [H], 437
C-H: CS(=O)(=O)c1[c]ncc(Br)c1 + [H], 457
C-H: CS(=O)(=O)c1cn[c]c(Br)c1 + [H], 456
C-H: CS(=O)(=O)c1[c]c(Br)cnc1 + [H], 482